## Bond lengths and angles (calculated, isolated molecules, atoms numbered as in the SMILES, hydrogens last)

### C=C[C@H](OC/C=C\C1CCC1)[Si](C)(C)C

bond: length (Å)
C1=C2: 1.334
C2-C3: 1.495
C3-O4: 1.426
O4-C5: 1.431
C5-C6: 1.497
C6=C7: 1.339
C7-C8: 1.486
C8-C9: 1.550
C9-C10: 1.543
C10-C11: 1.543
C3-Si12: 1.902
Si12-C13: 1.865
Si12-C14: 1.869
Si12-C15: 1.862
C11-C8: 1.552
C1-H16: 1.080
C1-H17: 1.081
C2-H18: 1.086
C3-H19: 1.100
C5-H20: 1.090
C5-H21: 1.089
C6-H22: 1.084
C7-H23: 1.087
C8-H24: 1.089
C9-H25: 1.091
C9-H26: 1.088
C10-H27: 1.089
C10-H28: 1.087
C11-H29: 1.089
C11-H30: 1.091
C13-H31: 1.091
C13-H32: 1.090
C13-H33: 1.091
C14-H34: 1.091
C14-H35: 1.091
C14-H36: 1.091
C15-H37: 1.090
C15-H38: 1.091
C15-H39: 1.090

angle: value (degrees)
C1-C2-C3: 125.3
C2-C3-O4: 113.6
C2-C3-Si12: 112.0
O4-C3-Si12: 105.3
C3-O4-C5: 113.5
O4-C5-C6: 111.9
C5-C6-C7: 125.5
C6-C7-C8: 127.2
C7-C8-C9: 118.8
C7-C8-C11: 118.1
C9-C8-C11: 87.3
C8-C9-C10: 88.4
C9-C10-C11: 87.9
C10-C11-C8: 88.3

### C=C/C=N/N(C)C

bond: length (Å)
C1=C2: 1.339
C2-C3: 1.450
C3=N4: 1.289
N4-N5: 1.361
N5-C6: 1.447
N5-C7: 1.450
C1-H8: 1.082
C1-H9: 1.079
C2-H10: 1.082
C3-H11: 1.087
C6-H12: 1.086
C6-H13: 1.098
C6-H14: 1.088
C7-H15: 1.085
C7-H16: 1.096
C7-H17: 1.088

angle: value (degrees)
C1-C2-C3: 123.0
C2-C3-N4: 118.9
C3-N4-N5: 120.1
N4-N5-C6: 118.6
N4-N5-C7: 110.8
C6-N5-C7: 114.6

### C=CN(N)[C@](N)(c1nncs1)N(C(N)=O)c1ncccn1

bond: length (Å)
C1=C2: 1.335
C2-N3: 1.405
N3-N4: 1.411
N3-C5: 1.477
C5-N6: 1.438
C5-C7: 1.515
C7:N8: 1.301
N8:N9: 1.372
N9:C10: 1.300
C10:S11: 1.714
C5-N12: 1.477
N12-C13: 1.405
C13-N14: 1.358
C13=O15: 1.217
N12-C16: 1.410
C16:N17: 1.334
N17:C18: 1.336
C18:C19: 1.384
C19:C20: 1.387
C20:N21: 1.332
S11:C7: 1.719
N21:C16: 1.335
C1-H22: 1.077
C1-H23: 1.079
C2-H24: 1.078
N4-H25: 1.019
N4-H26: 1.011
N6-H27: 1.014
N6-H28: 1.014
C10-H29: 1.078
N14-H30: 1.006
N14-H31: 1.003
C18-H32: 1.082
C19-H33: 1.078
C20-H34: 1.082

angle: value (degrees)
C1-C2-N3: 125.4
C2-N3-N4: 112.9
C2-N3-C5: 115.9
N4-N3-C5: 115.6
N3-C5-N6: 109.5
N3-C5-C7: 108.8
N3-C5-N12: 105.7
N6-C5-C7: 108.6
N6-C5-N12: 115.0
C7-C5-N12: 109.1
C5-C7-N8: 123.8
C5-C7-S11: 121.4
N8-C7-S11: 114.4
C7-N8-N9: 112.6

### C[C@H](CN(C)C)C(N)=O

bond: length (Å)
C1-C2: 1.520
C2-C3: 1.532
C3-N4: 1.463
N4-C5: 1.455
N4-C6: 1.455
C2-C7: 1.529
C7-N8: 1.357
C7=O9: 1.218
C1-H10: 1.086
C1-H11: 1.090
C1-H12: 1.089
C2-H13: 1.093
C3-H14: 1.101
C3-H15: 1.092
C5-H16: 1.087
C5-H17: 1.088
C5-H18: 1.100
C6-H19: 1.088
C6-H20: 1.100
C6-H21: 1.089
N8-H22: 1.012
N8-H23: 1.004

angle: value (degrees)
C1-C2-C3: 110.1
C1-C2-C7: 110.2
C3-C2-C7: 112.5
C2-C3-N4: 114.8
C3-N4-C5: 111.2
C3-N4-C6: 110.0
C5-N4-C6: 109.6
C2-C7-N8: 114.7
C2-C7-O9: 122.3
N8-C7-O9: 122.9

### O=C(c1cccc2c[nH]nc12)[C@]12CCC[C@@H](C(F)(F)F)[C@H]1CCC2

bond: length (Å)
O1=C2: 1.212
C2-C3: 1.506
C3:C4: 1.371
C4:C5: 1.426
C5:C6: 1.367
C6:C7: 1.416
C7:C8: 1.391
C8:N9: 1.346
N9:N10: 1.339
N10:C11: 1.345
C2-C12: 1.522
C12-C13: 1.536
C13-C14: 1.525
C14-C15: 1.524
C15-C16: 1.528
C16-C17: 1.509
C17-F18: 1.342
C17-F19: 1.343
C17-F20: 1.340
C16-C21: 1.532
C21-C22: 1.538
C22-C23: 1.544
C23-C24: 1.539
C11:C3: 1.422
C21-C12: 1.539
C11:C7: 1.425
C24-C12: 1.541
C4-H25: 1.081
C5-H26: 1.081
C6-H27: 1.081
C8-H28: 1.075
N9-H29: 1.004
C13-H30: 1.092
C13-H31: 1.094
C14-H32: 1.091
C14-H33: 1.093
C15-H34: 1.092
C15-H35: 1.090
C16-H36: 1.093
C21-H37: 1.091
C22-H38: 1.088
C22-H39: 1.089
C23-H40: 1.089
C23-H41: 1.088
C24-H42: 1.093
C24-H43: 1.089

angle: value (degrees)
O1-C2-C3: 119.2
O1-C2-C12: 122.4
C3-C2-C12: 118.5
C2-C3-C4: 122.9
C2-C3-C11: 120.1
C4-C3-C11: 117.0
C3-C4-C5: 122.2
C4-C5-C6: 121.7
C5-C6-C7: 117.7
C6-C7-C8: 135.2
C6-C7-C11: 120.6
C8-C7-C11: 104.2
C7-C8-N9: 105.5
C8-N9-N10: 115.3